Enthalpies of isomers of C7H10O5 (computed, isolated molecules, 298.15 K, from a machine-learned potential, ±0.9 kJ/mol)

isomer: ΔH relative to the lowest isomer listed (kJ/mol)
COCC(=O)/C=C/[C@H](O)C(=O)O: 7.7
COCC(=O)/C=C\[C@H](O)C(=O)O: 0.0